## Conformers (calculated, gas phase, atoms numbered as in the SMILES, hydrogens last, from a machine-learned potential, ±0.1 kcal/mol)

### C[Si](C)(C)c1ccnc2c(C(=O)CCCO)ncnc12

conformer  shape                                                                                                                                     relative energy (kcal/mol)
1          C1-Si2-C5-C6 119°; C9-C10-C11-O12 107°; C10-C11-C13-C14 152°; C11-C13-C14-C15 -87°; C13-C14-C15-O16 65°; hydrogen bond O16-H···N8 1.96 Å  0.00
2          C1-Si2-C5-C6 0°; C9-C10-C11-O12 60°; C10-C11-C13-C14 89°; C11-C13-C14-C15 53°; C13-C14-C15-O16 50°; hydrogen bond O16-H···O12 2.25 Å      1.13
3          C1-Si2-C5-C6 0°; C9-C10-C11-O12 100°; C10-C11-C13-C14 171°; C11-C13-C14-C15 68°; C13-C14-C15-O16 -89°; hydrogen bond O16-H···O12 1.90 Å   1.74
4          C1-Si2-C5-C6 2°; C9-C10-C11-O12 100°; C10-C11-C13-C14 172°; C11-C13-C14-C15 -70°; C13-C14-C15-O16 -175°                                   2.77

### C[Si](C)(C)c1ccnn1/C=N/c1cccc(C(=O)O)c1F

conformer  shape                                                                                                    relative energy (kcal/mol)
1          C1-Si2-C5-C6 118°; N8-N9-C10-N11 174°; C10-N11-C12-C13 132°; C15-C16-C17-O18 3°; C16-C17-O19-H37 180°    0.00
2          C1-Si2-C5-C6 4°; N8-N9-C10-N11 177°; C10-N11-C12-C13 -47°; C15-C16-C17-O18 -178°; C16-C17-O19-H37 -180°  0.28
3          C1-Si2-C5-C6 2°; N8-N9-C10-N11 174°; C10-N11-C12-C13 133°; C15-C16-C17-O18 -174°; C16-C17-O19-H37 -179°  0.57

### C[Si](C)(C)c1ccnn1/C=N\c1cccc(C(=O)O)c1F

conformer  shape                                                                                                    relative energy (kcal/mol)
1          C1-Si2-C5-C6 119°; N8-N9-C10-N11 -12°; C10-N11-C12-C13 125°; C15-C16-C17-O18 -2°; C16-C17-O19-H37 -180°  0.00
2          C1-Si2-C5-C6 118°; N8-N9-C10-N11 15°; C10-N11-C12-C13 -126°; C15-C16-C17-O18 2°; C16-C17-O19-H37 180°    0.01
3          C1-Si2-C5-C6 0°; N8-N9-C10-N11 -8°; C10-N11-C12-C13 123°; C15-C16-C17-O18 -4°; C16-C17-O19-H37 -180°     0.04
4          C1-Si2-C5-C6 0°; N8-N9-C10-N11 -10°; C10-N11-C12-C13 124°; C15-C16-C17-O18 173°; C16-C17-O19-H37 179°    0.52
5          C1-Si2-C5-C6 0°; N8-N9-C10-N11 -8°; C10-N11-C12-C13 123°; C15-C16-C17-O18 0°; C16-C17-O19-H37 0°         0.79

### C[Si](C)(C)c1ccnnn1

conformer  shape              relative energy (kcal/mol)
1          C1-Si2-C5-C6 1°    0.00
2          C1-Si2-C5-C6 180°  0.87

### C[Si](C)(C)c1ccoc1NC(=O)[C@@H]1NCC[C@@H]2COCC[C@H]21

conformer  shape                                                                                                                                                                                               relative energy (kcal/mol)
1          C1-Si2-C5-C6 85°; O8-C9-N10-C11 -129°; C9-N10-C11-O12 -8°; N10-C11-C13-N14 -43°; C11 on C13 equatorial; C18 on C17 equatorial; C21 on C22 equatorial; C16 on C17 equatorial; C13 on C22 equatorial  0.00
2          C1-Si2-C5-C6 33°; O8-C9-N10-C11 126°; C9-N10-C11-O12 6°; N10-C11-C13-N14 -128°; C11 on C13 equatorial; C18 on C17 equatorial; C21 on C22 equatorial; C16 on C17 equatorial; C13 on C22 equatorial   0.59
3          C1-Si2-C5-C6 149°; O8-C9-N10-C11 132°; C9-N10-C11-O12 6°; N10-C11-C13-N14 -13°; hydrogen bond N10-H···N14 2.07 Å                                                                                    1.62
4          C1-Si2-C5-C6 130°; O8-C9-N10-C11 85°; C9-N10-C11-O12 -4°; N10-C11-C13-N14 -48°; C11 on C13 equatorial; C18 on C17 equatorial; C21 on C22 equatorial; C16 on C17 equatorial; C13 on C22 equatorial   1.64
5          C1-Si2-C5-C6 86°; O8-C9-N10-C11 -126°; C9-N10-C11-O12 -7°; N10-C11-C13-N14 70°; C11 on C13 equatorial; C18 on C17 equatorial; C21 on C22 equatorial; C16 on C17 equatorial; C13 on C22 equatorial   4.18

### C[Si](C)(C)c1cn(Cc2c([C@@H](O)F)csc2N)nn1

conformer  shape                                                                                                                                 relative energy (kcal/mol)
1          C1-Si2-C5-C6 1°; C6-N7-C8-C9 102°; N7-C8-C9-C10 -103°; C9-C10-C11-O12 58°; C10-C11-O12-H33 45°; hydrogen bond N17-H···N18 2.13 Å      0.00
2          C1-Si2-C5-C6 1°; C6-N7-C8-C9 -96°; N7-C8-C9-C10 104°; C9-C10-C11-O12 -166°; C10-C11-O12-H33 47°; hydrogen bond N17-H···N18 2.11 Å     0.23
3          C1-Si2-C5-C6 -105°; C6-N7-C8-C9 -99°; N7-C8-C9-C10 102°; C9-C10-C11-O12 59°; C10-C11-O12-H33 46°; hydrogen bond N17-H···N18 2.15 Å    1.10
4          C1-Si2-C5-C6 118°; C6-N7-C8-C9 101°; N7-C8-C9-C10 -101°; C9-C10-C11-O12 -165°; C10-C11-O12-H33 49°; hydrogen bond N17-H···N18 2.14 Å  1.38
5          C1-Si2-C5-C6 124°; C6-N7-C8-C9 -120°; N7-C8-C9-C10 -94°; C9-C10-C11-O12 37°; C10-C11-O12-H33 34°; hydrogen bond O12-H···N18 1.96 Å    1.73